# Computed tautomers (isolated molecules, 298.15 K, ±0.4 kcal/mol)

| tautomer A | tautomer B | ΔH (A to B) (kcal/mol) | ΔG (A to B) (kcal/mol) |
| --- | --- | --- | --- |
| OC1=C(C(F)(F)F)CC(C2CC2)O1 | O=C1OC(C2CC2)CC1C(F)(F)F | -19.8 | -19.6 |
| CN(CC(=N)O)[N+](=O)[O-] | CN(CC(N)=O)[N+](=O)[O-] | -13.0 | -13.4 |
| CN(C=C(N)O)[N+](=O)[O-] | CN(CC(N)=O)[N+](=O)[O-] | -20.3 | -20.6 |
| COCc1cn[nH]n1 | COCc1cnn[nH]1 | 3.2 | 3.2 |
| COCc1c[nH]nn1 | COCc1cnn[nH]1 | 0.1 | 0.4 |
| C=C(O)c1coc(C)n1 | CC(=O)c1coc(C)n1 | -10.8 | -11.5 |
| C=C1NC(C(C)=O)=CO1 | CC(=O)c1coc(C)n1 | -23.7 | -23.7 |
| C=C1NC(C(=C)O)=CO1 | CC(=O)c1coc(C)n1 | -37.3 | -38.3 |
| O=CC(C=C(O)O)CO | O=CC(CO)CC(=O)O | -22.7 | -22.7 |
| O=C(O)CC(=CO)CO | O=CC(CO)CC(=O)O | -6.3 | -6.0 |
| OC=C(C=C(O)O)CO | O=CC(CO)CC(=O)O | -25.2 | -25.3 |
| N#Cc1ccc(CC=S)cc1 | N#Cc1ccc(C=CS)cc1 | -4.1 | -4.3 |
| C=C(O)CNC(=O)OCC(N)=O | CC(=O)CNC(=O)OCC(N)=O | -12.1 | -12.9 |
| CC(O)=CNC(=O)OCC(N)=O | CC(=O)CNC(=O)OCC(N)=O | -9.2 | -9.4 |
| C=C(O)CN=C(O)OCC(=N)O | CC(=O)CNC(=O)OCC(N)=O | -44.1 | -45.4 |
| CC(O)=CN=C(O)OC=C(N)O | CC(=O)CNC(=O)OCC(N)=O | -48.4 | -48.6 |
| CC(=O)OC(CC1CC1)=[N+]([O-])O | CC(=O)OC(CC1CC1)[N+](=O)[O-] | -17.2 | -16.7 |
| C=C(O)OC(CC1CC1)=[N+]([O-])O | CC(=O)OC(CC1CC1)[N+](=O)[O-] | -40.9 | -41.3 |
| C=C(O)OC(CC1CC1)[N+](=O)[O-] | CC(=O)OC(CC1CC1)[N+](=O)[O-] | -26.9 | -27.7 |